# Car of single atoms of C and H, C22H4, computed

Start (Å):
C -4.06 0.07 0.06
C -2.71 -0.04 0.09
C -1.64 -0.00 0.02
C -0.31 -0.08 0.00
C 0.80 0.00 -0.09
C 1.91 -0.10 -0.02
C 3.10 -0.03 0.05
C 4.07 0.28 -0.09
C 3.98 1.42 -0.01
C 2.96 1.56 -0.07
C 1.94 1.78 -0.01
C 1.46 2.77 0.04
C 0.47 3.23 0.11
C -0.63 3.22 0.02
C -1.64 2.96 0.02
C -2.26 1.95 0.09
C -3.30 1.66 0.11
C -4.02 1.22 0.08
H -1.33 -1.11 -0.04
H -3.47 -1.18 0.08
H -2.97 -2.23 0.02
H -1.82 -2.23 0.10
C 3.56 -1.13 -0.06
C 1.19 -1.09 0.01
C 1.69 -2.27 0.09
C 3.06 -2.14 0.05

Relaxed: C22H2 and H2 (hydrogen)
Energy released: 93.1 eV, ±2%

Relaxed positions (Å):
C (-3.85, 0.35, 0.10); C (-2.86, -0.64, 0.08); C (-1.97, -1.48, 0.06); C (-0.99, -2.50, 0.03); C (0.33, -2.27, 0.00); C (1.43, -1.33, -0.02); C (2.48, -0.51, -0.04); C (3.64, 0.38, -0.07); C (3.97, 1.66, -0.08); C (3.73, 2.90, -0.08); C (3.21, 4.09, -0.07); C (2.25, 4.92, -0.06); C (1.03, 5.38, -0.03); C (-0.23, 5.29, 0.00); C (-1.42, 4.77, 0.03); C (-2.34, 3.91, 0.06); C (-3.05, 2.82, 0.07); C (-3.52, 1.65, 0.09); H (-1.33, -3.53, 0.04); H (-4.89, 0.05, 0.13); H (-4.01, -4.41, 0.36); H (-3.92, -3.67, 0.33); C (3.82, -1.03, -0.07); C (1.65, -2.77, -0.03); C (2.94, -3.17, -0.06); C (3.95, -2.38, -0.08)

* * *

# Cube of single atoms of Cl, Na and O, Na6Cl6O7

Start (Å):
O (-0.05, 0.03, -0.05); Na (2.04, -0.03, 0.04); Cl (3.91, -0.04, 0.01); O (4.17, 1.79, 0.01); Na (4.10, 3.70, 0.08); Cl (2.57, 4.07, -0.03); O (0.67, 4.15, -0.01); Na (-0.08, 2.95, 0.08); Cl (0.02, 0.02, 2.96); O (2.83, 0.02, 4.08); Na (4.25, 0.73, 4.09); Cl (4.16, 2.57, 4.11); O (3.67, 4.25, 4.13); Na (1.71, 4.13, 4.10); Cl (-0.01, 3.96, 4.21); O (-0.00, 1.95, 4.14); Na (4.09, -0.04, 2.06); Cl (4.08, 4.11, 2.00); O (-0.05, 4.06, 1.93)

Relaxed: Na6Cl6O7
Energy released: 40.3 eV, ±2%

Relaxed positions (Å):
O -0.81 1.48 1.12
Na 1.08 1.23 -0.22
Cl 4.22 0.23 -1.46
O 3.19 0.60 -0.19
Na 3.87 2.77 -0.13
Cl 1.88 4.63 -0.89
O 1.55 3.39 0.21
Na -0.55 3.79 1.14
Cl -0.11 0.98 2.44
O 4.63 -0.27 3.67
Na 5.23 1.72 4.22
Cl 2.38 3.23 5.57
O 3.85 2.79 5.92
Na 2.17 3.36 2.52
Cl -0.32 3.95 4.59
O 1.44 1.08 2.21
Na 3.36 -0.24 1.91
Cl 4.76 3.36 2.24
O 0.26 4.29 3.07

Heated to 2200 K, 1.5 ps at each temperature: Na6Cl5O6 and ClO

* * *

# Fish of single atoms of C, H and S, C5H4S5

Start (Å):
S (3.52, -0.06, 0.03); C (1.30, 1.12, 0.04); S (0.16, 1.70, -0.01); H (-0.79, 1.06, -0.03); C (-1.80, 0.15, -0.02); S (-2.68, -0.64, -0.03); H (-3.46, -1.24, 0.08); C (-3.49, 0.03, 0.08); S (-3.55, 1.29, 0.03); H (-2.68, 0.67, -0.08); C (-0.78, -1.01, -0.05); S (0.21, -1.72, 0.10); H (1.27, -1.12, 0.11); C (2.40, -0.57, 0.05)

Relaxed: C2HS2, C2H2S and CHS2
Energy released: 1876 kcal/mol, ±2%

* * *

# Tree of single atoms of Al and O, Al6O6

Start (Å):
Al (-0.00, -0.04, -0.03); Al (0.01, 1.62, 0.05); Al (0.02, 3.29, -0.12); O (0.00, 4.93, 0.10); O (-0.06, 6.71, -0.08); O (0.06, 8.25, -0.04); Al (-3.57, 3.52, 0.01); O (-1.81, 2.88, -0.10); O (1.83, 3.00, 0.10); Al (3.58, 3.59, -0.10); O (-2.38, 6.74, -0.01); Al (2.38, 6.57, 0.05)

Relaxed: Al6O4 and O2 (oxygen)
Energy released: 2806 kJ/mol, ±2%